Relaxed molecules: calculated positions (Å); atoms in the order of the SMILES, hydrogens last

COc1ccc(/C=C\[C@H](O)Cl)cc1

24
COc1ccc(/C=C\[C@H](O)Cl)cc1
C 1.689 3.304 -1.846
O 0.362 2.837 -1.999
C -0.037 1.834 -1.176
C 0.762 1.250 -0.199
C 0.249 0.216 0.584
C -1.052 -0.251 0.410
C -1.628 -1.341 1.207
C -1.024 -2.454 1.640
C 0.365 -2.866 1.323
O 0.367 -4.230 1.093
Cl 1.470 -2.482 2.735
C -1.850 0.378 -0.558
C -1.353 1.396 -1.347
H 1.841 3.738 -0.856
H 2.410 2.501 -2.006
H 1.824 4.069 -2.602
H 1.770 1.590 -0.024
H 0.870 -0.200 1.365
H -2.680 -1.234 1.447
H -1.576 -3.175 2.229
H 0.796 -2.300 0.500
H 1.263 -4.504 0.876
H -2.872 0.050 -0.695
H -1.964 1.872 -2.101

CC(C)CC(=O)O/N=C/C1CC1

27
CC(C)CC(=O)O/N=C/C1CC1
C -2.925 -1.034 -1.667
C -2.075 -2.215 -1.218
C -2.951 -3.329 -0.661
C -1.054 -1.785 -0.171
C -0.031 -0.822 -0.718
O 0.329 -0.749 -1.854
O 0.445 -0.050 0.305
N 1.483 0.827 -0.112
C 1.815 1.557 0.878
C 2.878 2.551 0.717
C 3.786 2.817 1.894
C 2.770 3.838 1.500
H -2.311 -0.241 -2.093
H -3.484 -0.625 -0.822
H -3.645 -1.342 -2.424
H -1.523 -2.592 -2.081
H -3.503 -2.981 0.214
H -3.677 -3.658 -1.403
H -2.357 -4.193 -0.361
H -1.546 -1.336 0.694
H -0.498 -2.651 0.197
H 1.324 1.456 1.844
H 3.311 2.598 -0.270
H 4.824 3.012 1.673
H 3.610 2.250 2.795
H 3.105 4.738 1.010
H 1.905 3.958 2.135

NC/C=C\CB(O)O

18
NC/C=C\CB(O)O
N -0.093 0.597 1.917
C 0.640 1.467 0.973
C 1.527 0.645 0.089
C 1.098 -0.031 -0.984
C -0.309 -0.089 -1.491
B -1.121 -1.313 -0.880
O -1.347 -1.454 0.446
O -1.618 -2.249 -1.743
H -0.670 1.157 2.533
H 0.570 0.110 2.508
H -0.108 1.991 0.377
H 1.232 2.225 1.491
H 2.573 0.576 0.363
H 1.825 -0.626 -1.526
H -0.846 0.825 -1.223
H -0.310 -0.161 -2.578
H -0.949 -0.741 0.991
H -2.094 -2.931 -1.264

C[Si](C)(C)C=C=CBr

19
C[Si](C)(C)C=C=CBr
C 0.894 0.524 -1.995
Si 0.577 -0.097 -0.266
C -0.538 -1.586 -0.283
C 2.197 -0.481 0.577
C -0.283 1.272 0.686
C -1.473 1.096 1.199
C -2.661 0.844 1.672
Br -4.217 1.141 0.629
H 1.430 -0.222 -2.584
H 1.496 1.433 -1.984
H -0.042 0.748 -2.508
H -0.088 -2.396 -0.858
H -0.726 -1.953 0.727
H -1.502 -1.347 -0.734
H 2.737 -1.260 0.038
H 2.037 -0.828 1.599
H 2.839 0.400 0.620
H 0.186 2.246 0.808
H -2.861 0.465 2.660

C#CCC/N=C(\COC(F)(F)F)OC

24
C#CCC/N=C(\COC(F)(F)F)OC
C -1.206 2.816 -0.854
C -1.422 1.750 -1.376
C -1.665 0.438 -1.972
C -1.089 -0.693 -1.117
N 0.356 -0.610 -1.111
C 0.958 -0.245 -0.060
C 0.364 0.100 1.281
O -0.023 -1.142 1.895
C -0.732 -1.005 3.022
F -0.092 -0.287 3.950
F -1.907 -0.397 2.813
F -0.971 -2.207 3.511
O 2.295 -0.119 -0.021
C 2.972 -0.419 -1.242
H -1.028 3.768 -0.419
H -2.739 0.291 -2.092
H -1.210 0.401 -2.961
H -1.541 -0.669 -0.123
H -1.364 -1.643 -1.575
H -0.505 0.742 1.159
H 1.112 0.594 1.895
H 4.025 -0.275 -1.030
H 2.772 -1.444 -1.543
H 2.639 0.251 -2.031

CO[C@H](CS)N=O

14
CO[C@H](CS)N=O
C -0.607 -0.060 1.935
O 0.032 0.517 0.807
C -0.178 -0.207 -0.353
C 0.704 0.352 -1.449
S 2.461 0.120 -1.103
N -1.611 -0.024 -0.793
O -1.942 -0.857 -1.601
H -0.243 -1.077 2.102
H -0.357 0.559 2.789
H -1.690 -0.079 1.807
H -0.014 -1.281 -0.216
H 0.479 1.407 -1.594
H 0.503 -0.182 -2.375
H 2.463 0.811 0.042